Calculated positions (Å), relaxed molecules. Atoms in the order of the SMILES, hydrogens last

Positions:
C1 -3.209 2.018 -1.785
C2 -1.978 1.170 -1.966
O3 -1.038 1.536 -2.637
C4 -1.975 -0.161 -1.231
C5 -0.981 -1.149 -1.747
C6 0.193 -1.454 -1.183
C7 1.103 -2.495 -1.771
C8 0.685 -0.770 0.039
C9 0.885 0.613 0.046
C10 1.354 1.253 1.186
C11 1.628 0.513 2.331
C12 2.084 1.222 3.570
F13 2.699 0.401 4.427
F14 1.053 1.772 4.231
F15 2.933 2.218 3.292
C16 1.443 -0.864 2.338
C17 0.982 -1.500 1.193
H18 -3.041 3.010 -2.191
H19 -3.475 2.080 -0.730
H20 -4.047 1.548 -2.302
H21 -1.788 0.075 -0.178
H22 -2.985 -0.576 -1.273
H23 -1.252 -1.664 -2.663
H24 2.056 -2.048 -2.059
H25 0.653 -2.956 -2.648
H26 1.325 -3.277 -1.043
H27 0.681 1.177 -0.853
H28 1.514 2.322 1.182
H29 1.661 -1.435 3.228
H30 0.838 -2.572 1.200

Bonds of each atom but hydrogen, with their lengths:
C1: C2 1.506, H18 1.085, H19 1.090, H20 1.091
C2: C1 1.506, O3 1.212, C4 1.520
O3: C2 1.212
C4: C2 1.520, C5 1.493, H21 1.095, H22 1.093
C5: C4 1.493, C6 1.338, H23 1.085
C6: C5 1.338, C7 1.503, C8 1.484
C7: C6 1.503, H24 1.091, H25 1.088, H26 1.091
C8: C6 1.484, C9 1.397, C17 1.397
C9: C8 1.397, C10 1.389, H27 1.081
C10: C9 1.389, C11 1.391, H28 1.081
C11: C10 1.391, C12 1.499, C16 1.389
C12: C11 1.499, F13 1.337, F14 1.343, F15 1.338
F13: C12 1.337
F14: C12 1.343
F15: C12 1.338
C16: C11 1.389, C17 1.389, H29 1.080
C17: C8 1.397, C16 1.389, H30 1.082

Double bonds: C2=O3, C5=C6
Aromatic bonds: C8:C9, C8:C17, C9:C10, C10:C11, C11:C16, C16:C17

SMILES: CC(=O)C/C=C(/C)c1ccc(C(F)(F)F)cc1

---

Positions:
C1 0.054 1.055 3.939
C2 -0.740 0.700 3.105
C3 -1.697 0.273 2.089
C4 -1.096 -0.005 0.737
C5 0.206 0.086 0.443
C6 0.801 -0.198 -0.863
C7 2.131 -0.136 -1.015
C8 -0.120 -0.555 -1.999
N9 0.585 -0.705 -3.265
H10 0.747 1.370 4.679
H11 -2.214 -0.622 2.443
H12 -2.468 1.040 1.988
H13 -1.811 -0.303 -0.021
H14 0.896 0.380 1.226
H15 2.762 0.130 -0.179
H16 2.600 -0.371 -1.957
H17 -0.604 -1.508 -1.768
H18 -0.919 0.197 -2.035
H19 0.941 0.192 -3.570
H20 -0.058 -1.019 -3.979

Bonds of each atom but hydrogen, with their lengths:
C1: C2 1.205, H10 1.062
C2: C1 1.205, C3 1.460
C3: C2 1.460, C4 1.505, H11 1.093, H12 1.092
C4: C3 1.505, C5 1.338, H13 1.084
C5: C4 1.338, C6 1.463, H14 1.084
C6: C5 1.463, C7 1.340, C8 1.505
C7: C6 1.340, H15 1.081, H16 1.078
C8: C6 1.505, N9 1.457, H17 1.094, H18 1.098
N9: C8 1.457, H19 1.012, H20 1.011

Double bonds: C4=C5, C6=C7
Triple bond: C1#C2

SMILES: C#CC/C=C/C(=C)CN

---

Positions:
C1 -3.022 -3.302 0.953
O2 -2.243 -2.146 0.714
C3 -1.932 -1.455 1.914
C4 -1.026 -0.289 1.565
C5 0.238 -0.822 0.923
O6 1.118 -1.327 1.583
C7 0.370 -0.721 -0.600
O8 -0.872 -0.749 -1.254
C9 1.078 0.577 -0.919
C10 2.396 0.764 -0.499
C11 3.052 1.955 -0.758
C12 2.389 2.974 -1.448
C13 3.062 4.212 -1.714
N14 3.603 5.214 -1.925
C15 1.074 2.791 -1.872
C16 0.421 1.594 -1.606
H17 -3.972 -3.036 1.421
H18 -3.212 -3.770 -0.008
H19 -2.488 -4.001 1.600
H20 -1.417 -2.131 2.603
H21 -2.853 -1.104 2.389
H22 -0.743 0.221 2.484
H23 -1.540 0.403 0.901
H24 1.006 -1.558 -0.904
H25 -1.433 -1.395 -0.806
H26 2.902 -0.025 0.042
H27 4.071 2.104 -0.434
H28 0.570 3.582 -2.409
H29 -0.595 1.437 -1.935

Bonds of each atom but hydrogen, with their lengths:
C1: O2 1.414, H17 1.092, H18 1.086, H19 1.092
O2: C1 1.414, C3 1.419
C3: O2 1.419, C4 1.517, H20 1.094, H21 1.094
C4: C3 1.517, C5 1.515, H22 1.088, H23 1.088
C5: C4 1.515, O6 1.210, C7 1.532
O6: C5 1.210
C7: C5 1.532, O8 1.404, C9 1.513, H24 1.094
O8: C7 1.404, H25 0.966
C9: C7 1.513, C10 1.396, C16 1.392
C10: C9 1.396, C11 1.384, H26 1.082
C11: C10 1.384, C12 1.398, H27 1.080
C12: C11 1.398, C13 1.434, C15 1.394
C13: C12 1.434, N14 1.158
N14: C13 1.158
C15: C12 1.394, C16 1.389, H28 1.081
C16: C9 1.392, C15 1.389, H29 1.079

Double bond: C5=O6
Triple bond: C13#N14
Aromatic bonds: C9:C10, C9:C16, C10:C11, C11:C12, C12:C15, C15:C16

SMILES: COCCC(=O)[C@@H](O)c1ccc(C#N)cc1